**Conformers, computed (gas phase, atoms numbered as in the SMILES, hydrogens last, machine-learned potential, ±0.1 kcal/mol)**

CNc1ncncc1OC(F)(F)F:

conformer: shape | energy above the lowest (kcal/mol)
1: C1-N2-C3-N4 0°; C7-C8-O9-C10 -81°; C8-O9-C10-F11 -177° | 0.00
2: C1-N2-C3-N4 3°; C7-C8-O9-C10 78°; C8-O9-C10-F11 55° | 0.01
3: C1-N2-C3-N4 -3°; C7-C8-O9-C10 -8°; C8-O9-C10-F11 -58° | 0.77
4: C1-N2-C3-N4 163°; C7-C8-O9-C10 83°; C8-O9-C10-F11 -65° | 3.23

19
CNc1ncncc1OC(F)(F)F conformer 1, 0.00 kcal/mol
C -2.007 1.005 1.699
N -1.311 0.143 0.767
C 0.019 0.210 0.587
N 0.724 1.095 1.297
C 2.043 1.111 1.095
N 2.758 0.346 0.281
C 2.045 -0.545 -0.431
C 0.684 -0.633 -0.324
O -0.060 -1.593 -1.018
C -0.340 -1.297 -2.308
F -1.092 -2.269 -2.785
F -1.006 -0.147 -2.425
F 0.754 -1.196 -3.057
H -1.880 2.051 1.428
H -1.629 0.870 2.711
H -3.062 0.752 1.671
H -1.820 -0.541 0.242
H 2.595 1.839 1.675
H 2.585 -1.199 -1.103

19
CNc1ncncc1OC(F)(F)F conformer 2, 0.01 kcal/mol
C 0.592 -0.520 2.719
N 0.013 -0.629 1.397
C 0.108 0.363 0.494
N 0.814 1.454 0.801
C 0.875 2.410 -0.129
N 0.306 2.426 -1.326
C -0.414 1.331 -1.629
C -0.523 0.277 -0.763
O -1.316 -0.842 -1.032
C -0.789 -1.747 -1.888
F 0.408 -2.177 -1.490
F -0.645 -1.259 -3.117
F -1.613 -2.775 -1.937
H 0.163 0.315 3.271
H 1.666 -0.366 2.653
H 0.394 -1.445 3.252
H -0.586 -1.401 1.175
H 1.457 3.282 0.137
H -0.911 1.305 -2.589

19
CNc1ncncc1OC(F)(F)F conformer 3, 0.77 kcal/mol
C -1.246 2.685 0.433
N -0.762 1.342 0.668
C -0.172 0.620 -0.304
N -0.078 1.133 -1.529
C 0.506 0.365 -2.455
N 1.009 -0.847 -2.304
C 0.920 -1.366 -1.062
C 0.338 -0.669 -0.038
O 0.190 -1.075 1.285
C 0.496 -2.343 1.633
F -0.204 -3.239 0.944
F 1.786 -2.619 1.458
F 0.211 -2.476 2.914
H -1.961 2.695 -0.385
H -0.431 3.361 0.178
H -1.732 3.034 1.339
H -0.773 0.957 1.592
H 0.572 0.796 -3.446
H 1.329 -2.355 -0.920

19
CNc1ncncc1OC(F)(F)F conformer 4, 3.23 kcal/mol
C 0.390 -2.142 1.007
N 0.898 -1.505 -0.194
C 0.850 -0.191 -0.500
N 1.683 0.210 -1.476
C 1.684 1.496 -1.800
N 0.966 2.478 -1.257
C 0.125 2.080 -0.298
C 0.010 0.765 0.096
O -0.886 0.417 1.112
C -2.165 0.237 0.717
F -2.720 1.355 0.256
F -2.272 -0.680 -0.245
F -2.851 -0.171 1.767
H -0.692 -2.240 0.984
H 0.676 -1.599 1.906
H 0.819 -3.138 1.053
H 1.613 -1.985 -0.713
H 2.363 1.780 -2.593
H -0.491 2.832 0.177

CNc1ncns1:

1: C1-N2-C3-N4 168° | 0.00
2: C1-N2-C3-N4 -12° | 0.45

12
CNc1ncns1 conformer 1, 0.00 kcal/mol
C -1.647 -0.939 -0.778
N -0.747 -0.782 0.342
C 0.308 0.058 0.272
N 1.028 0.423 1.308
C 2.025 1.234 0.857
N 2.137 1.531 -0.414
S 0.895 0.754 -1.201
H -2.362 -1.722 -0.546
H -1.085 -1.249 -1.658
H -2.187 -0.020 -1.014
H -1.101 -0.927 1.272
H 2.737 1.640 1.560

12
CNc1ncns1 conformer 2, 0.45 kcal/mol
C -0.439 -0.436 -1.853
N 0.695 -0.334 -0.952
C 0.491 0.020 0.338
N -0.645 0.496 0.791
C -0.479 0.789 2.114
N 0.662 0.579 2.716
S 1.702 -0.044 1.577
H -0.064 -0.629 -2.854
H -0.983 0.504 -1.849
H -1.126 -1.230 -1.559
H 1.492 -0.914 -1.141
H -1.307 1.198 2.673

CNc1ncon1:

1: C1-N2-C3-N4 -167° | 0.00
2: C1-N2-C3-N4 -29° | 1.28

12
CNc1ncon1 conformer 1, 0.00 kcal/mol
C -0.337 1.814 -0.763
N 0.339 0.539 -0.902
C 0.107 -0.422 0.028
N 0.898 -1.552 0.105
C 0.312 -2.201 1.054
O -0.750 -1.605 1.577
N -0.886 -0.379 0.883
H -1.411 1.651 -0.771
H -0.071 2.443 -1.607
H -0.078 2.323 0.168
H 1.287 0.549 -1.234
H 0.588 -3.159 1.461

12
CNc1ncon1 conformer 2, 1.28 kcal/mol
C 0.438 0.767 -1.687
N 0.634 0.974 -0.261
C 0.112 0.062 0.608
N -1.017 -0.670 0.305
C -1.191 -1.329 1.402
O -0.297 -1.092 2.350
N 0.604 -0.150 1.805
H -0.625 0.686 -1.892
H 0.830 1.632 -2.214
H 0.933 -0.133 -2.056
H 1.550 1.289 0.012
H -1.970 -2.036 1.628

CNc1ncsc1S(=O)(=O)[C@@H](OC(F)(F)F)SC:

1: C1-N2-C3-N4 -12°; S6-C7-S8-O9 159°; C7-S8-C11-O12 58°; S8-C11-O12-C13 -129°; C11-O12-C13-F14 -180°; hydrogen bond N2-H···O9 2.12 Å | 0.00
2: C1-N2-C3-N4 12°; S6-C7-S8-O9 -155°; C7-S8-C11-O12 171°; S8-C11-O12-C13 -124°; C11-O12-C13-F14 180°; hydrogen bond N2-H···O9 2.11 Å | 1.12
3: C1-N2-C3-N4 -9°; S6-C7-S8-O9 26°; C7-S8-C11-O12 -55°; S8-C11-O12-C13 -128°; C11-O12-C13-F14 -178°; hydrogen bond N2-H···O10 2.09 Å | 1.16
4: C1-N2-C3-N4 6°; S6-C7-S8-O9 -28°; C7-S8-C11-O12 61°; S8-C11-O12-C13 -130°; C11-O12-C13-F14 63°; hydrogen bond N2-H···O10 2.12 Å | 1.35
5: C1-N2-C3-N4 -13°; S6-C7-S8-O9 159°; C7-S8-C11-O12 61°; S8-C11-O12-C13 -131°; C11-O12-C13-F14 63°; hydrogen bond N2-H···O9 2.13 Å | 1.96

CNc1nn(B(O)OC(=O)n2cc(Br)cn2)nc1OC(F)(F)F:

1: C1-N2-C3-N4 17°; N4-N5-B6-O7 -179°; N5-B6-O7-H28 5°; N5-B6-O8-C9 -52°; B6-O8-C9-O10 149° | 0.00
2: C1-N2-C3-N4 17°; N4-N5-B6-O7 -178°; N5-B6-O7-H28 5°; N5-B6-O8-C9 -48°; B6-O8-C9-O10 147° | 0.01
3: C1-N2-C3-N4 14°; N4-N5-B6-O7 -180°; N5-B6-O7-H28 -180°; N5-B6-O8-C9 180°; B6-O8-C9-O10 0°; hydrogen bond O7-H···O10 1.95 Å | 2.44
4: C1-N2-C3-N4 -15°; N4-N5-B6-O7 -174°; N5-B6-O7-H28 0°; N5-B6-O8-C9 48°; B6-O8-C9-O10 32° | 3.25

CNc1nn(C#N)cc1CN:

1: C1-N2-C3-N4 12°; C8-C9-C10-N11 -130°; C9-C10-N11-H19 67° | 0.00
2: C1-N2-C3-N4 -11°; C8-C9-C10-N11 -15°; C9-C10-N11-H19 173° | 3.14
3: C1-N2-C3-N4 -13°; C8-C9-C10-N11 100°; C9-C10-N11-H19 -56° | 4.09
4: C1-N2-C3-N4 123°; C8-C9-C10-N11 17°; C9-C10-N11-H19 70° | 4.82
5: C1-N2-C3-N4 127°; C8-C9-C10-N11 118°; C9-C10-N11-H19 -64° | 4.97